**Reaction enthalpies from bond strengths (calculated, gas phase, 298.15 K, bond dissociation enthalpies in kJ/mol, from a machine-learned potential, ±2 kJ/mol)**

OCCC(Br)CCc1ccco1 + [H][H] (hydrogen) -> c1ccoc1 (furan) + CCC(Br)CCO; broken C-C in OCCC(Br)CCc1ccco1 472.1, H-H in [H][H] (hydrogen) 435.4; formed C-H in c1ccoc1 (furan) 501.7, C-H in CCC(Br)CCO 426.3; ΔH 907.5 - 928.0 = -20.5 kJ/mol

NC(C=O)C(=O)NCO + S (hydrogen sulfide) -> NC(C=O)C(=O)NCS + O (water); broken C-O in NC(C=O)C(=O)NCO 384.2, S-H in S (hydrogen sulfide) 380.5; formed C-S in NC(C=O)C(=O)NCS 285.6, O-H in O (water) 496.4; ΔH 764.7 - 782.0 = -17.3 kJ/mol

CC#Cc1cnco1 + ClCl (chlorine) -> Cl (hydrogen chloride) + ClCC#Cc1cnco1; broken H-C in CC#Cc1cnco1 368.5, Cl-Cl in ClCl (chlorine) 242.0; formed H-Cl in Cl (hydrogen chloride) 431.1, C-Cl in ClCC#Cc1cnco1 274.8; ΔH 610.5 - 705.9 = -95.4 kJ/mol